Relaxed molecules, calculated positions (Å). Atoms in no particular order

atom x y z
C1 -1.728 1.388 0.755
C2 -0.230 1.415 0.976
Cl3 -1.538 2.062 -1.885
H4 -0.198 2.832 2.584
H5 1.238 1.807 2.493
H6 -2.180 0.704 1.480
C7 1.689 -1.511 -0.198
H8 0.507 -3.801 -1.258
C9 1.159 -1.728 -1.591
O10 0.219 0.061 0.728
H11 0.253 2.062 0.246
H12 1.597 -1.102 -2.361
H13 -1.709 -0.043 -0.870
C14 0.156 1.822 2.380
H15 -0.288 1.144 3.108
H16 0.588 -3.305 -3.027
C17 0.568 -3.003 -1.988
H18 -2.127 2.385 0.946
O19 -0.258 -1.869 -1.705
C20 -2.130 0.927 -0.631
O21 2.228 0.820 0.041
H22 -3.210 0.894 -0.735
C23 1.447 -0.081 0.210
H24 1.184 -2.189 0.489
H25 2.762 -1.692 -0.183

Bonds of each atom but hydrogen, with their lengths:
C1: C2 1.514, H6 1.094, H18 1.091, C20 1.515
C2: C1 1.514, O10 1.448, H11 1.088, C14 1.512
Cl3: C20 1.792
C7: C9 1.506, C23 1.507, H24 1.089, H25 1.088
C9: C7 1.506, H12 1.085, C17 1.460, O19 1.429
O10: C2 1.448, C23 1.340
C14: C2 1.512, H4 1.090, H5 1.088, H15 1.089
C17: H8 1.083, C9 1.460, H16 1.082, O19 1.431
O19: C9 1.429, C17 1.431
C20: C1 1.515, Cl3 1.792, H13 1.084, H22 1.085
O21: C23 1.204
C23: C7 1.507, O10 1.340, O21 1.204

Double bond: O21=C23

SMILES: C[C@H](CCCl)OC(=O)C[C@H]1CO1

Atoms in the order of the SMILES: C14, C2, C1, C20, Cl3, O10, C23, O21, C7, C9, C17, O19


atom x y z
C1 -0.653 0.057 0.329
C2 -1.610 2.445 1.551
H3 0.049 -2.919 -0.468
H4 -0.658 2.899 1.275
H5 4.171 -1.558 -1.527
H6 -1.532 2.016 2.548
C7 -0.833 -1.253 0.492
H8 0.187 -2.945 1.283
H9 0.332 0.463 0.118
O10 1.549 -1.718 -1.966
H11 -2.321 1.204 -1.972
H12 2.091 -1.545 1.122
P13 -2.075 1.142 0.396
N14 1.582 -1.783 0.290
C15 0.240 -2.298 0.408
C16 2.140 -1.514 -0.923
H17 -2.883 2.708 -1.218
O18 -3.328 0.444 0.746
H19 -2.386 3.210 1.556
H20 -1.141 2.418 -1.435
H21 -1.840 -1.614 0.681
C22 3.538 -0.950 -0.887
H23 3.963 -0.916 0.115
H24 3.517 0.056 -1.301
C25 -2.100 1.951 -1.212

Bonds of each atom but hydrogen, with their lengths:
C1: C7 1.332, H9 1.086, P13 1.790
C2: H4 1.090, H6 1.088, P13 1.802, H19 1.090
C7: C1 1.332, C15 1.500, H21 1.086
O10: C16 1.216
P13: C1 1.790, C2 1.802, O18 1.476, C25 1.800
N14: H12 1.004, C15 1.442, C16 1.362
C15: H3 1.091, C7 1.500, H8 1.090, N14 1.442
C16: O10 1.216, N14 1.362, C22 1.508
O18: P13 1.476
C22: H5 1.086, C16 1.508, H23 1.089, H24 1.088
C25: H11 1.088, P13 1.800, H17 1.089, H20 1.090

Double bonds: C1=C7, O10=C16, P13=O18

SMILES: CC(=O)NC/C=C/P(C)(C)=O

Atoms in the order of the SMILES: C22, C16, O10, N14, C15, C7, C1, P13, C2, C25, O18